**Computed reaction enthalpies from bond strengths (gas phase, 298.15 K, bond dissociation enthalpies in kJ/mol, ±2 kJ/mol)**

C#CN1CCN(Cl)CC1 + bromine (BrBr) → ClN1CCN(Br)CC1 + bromoacetylene (C#CBr)
Broken: N-C in C#CN1CCN(Cl)CC1 480, Br-Br in bromine (BrBr) 192
Formed: N-Br in ClN1CCN(Br)CC1 199, C-Br in bromoacetylene (C#CBr) 399
ΔH = 672 - 598 = 74 kJ/mol